Relaxed molecules: calculated positions (Å); atoms in the order of the SMILES, hydrogens last

{"atoms": ["C", "C", "O", "O", "C", "C", "C", "C", "O", "N", "O", "H", "H", "H", "H", "H", "H", "H", "H", "H"],
 "positions": [[1.92, 1.75, -0.96], [0.96, 0.63, -1.22], [1.2, -0.41, -1.75], [-0.28, 0.96, -0.75], [-1.2, -0.06, -0.65], [-0.87, -1.21, 0.26], [-0.4, -0.73, 1.61], [0.64, -1.44, 2.34], [0.94, -0.22, 1.66], [-2.34, 0.0, -1.2], [-2.46, 1.14, -2.0], [2.18, 1.72, 0.1], [1.45, 2.7, -1.17], [2.81, 1.61, -1.56], [-0.08, -1.81, -0.19], [-1.76, -1.82, 0.36], [-1.11, -0.13, 2.18], [1.08, -2.33, 1.89], [0.68, -1.38, 3.42], [-3.35, 1.04, -2.35]]}

Bonds of each atom but hydrogen, with their lengths:
C1: C2 1.50, H12 1.09, H13 1.08, H14 1.08
C2: C1 1.50, O3 1.19, O4 1.37
O3: C2 1.19
O4: C2 1.37, C5 1.38
C5: O4 1.38, C6 1.50, N10 1.27
C6: C5 1.50, C7 1.51, H15 1.09, H16 1.08
C7: C6 1.51, C8 1.46, O9 1.43, H17 1.09
C8: C7 1.46, O9 1.43, H18 1.09, H19 1.08
O9: C7 1.43, C8 1.43
N10: C5 1.27, O11 1.40
O11: N10 1.40, H20 0.96

Double bonds: C2=O3, C5=N10

SMILES: CC(=O)O/C(C[C@H]1CO1)=N\O


{"atoms": ["C", "C", "C", "C", "N", "C", "N", "O", "H", "H", "H", "H", "H", "H"],
 "positions": [[-0.92, -0.8, -1.52], [-0.25, -0.06, -0.41], [-0.28, 1.28, -0.38], [0.33, 2.11, 0.61], [0.81, 2.79, 1.42], [0.45, -0.97, 0.58], [0.99, -0.45, 1.7], [0.49, -2.16, 0.33], [-1.66, -1.48, -1.12], [-0.2, -1.41, -2.06], [-1.41, -0.11, -2.21], [-0.8, 1.82, -1.17], [1.45, -1.1, 2.31], [1.01, 0.53, 1.92]]}

Bonds of each atom but hydrogen, with their lengths:
C1: C2 1.49, H9 1.08, H10 1.09, H11 1.09
C2: C1 1.49, C3 1.34, C6 1.52
C3: C2 1.34, C4 1.43, H12 1.09
C4: C3 1.43, N5 1.16
N5: C4 1.16
C6: C2 1.52, N7 1.35, O8 1.22
N7: C6 1.35, H13 1.00, H14 1.00
O8: C6 1.22

Double bonds: C2=C3, C6=O8
Triple bond: C4#N5

SMILES: C/C(=C/C#N)C(N)=O


{"atoms": ["C", "C", "C", "O", "C", "C", "C", "O", "C", "F", "F", "F", "H", "H", "H", "H", "H", "H", "H"],
 "positions": [[0.66, -0.25, -2.12], [0.9, -1.0, -1.05], [0.9, -0.47, 0.36], [0.52, 0.89, 0.45], [-0.79, 1.17, 0.49], [-1.83, 0.33, 0.35], [-3.18, 0.89, 0.46], [-4.19, 0.23, 0.37], [2.28, -0.54, 0.98], [3.16, 0.22, 0.34], [2.26, -0.15, 2.26], [2.73, -1.8, 0.95], [0.44, 0.8, -2.03], [0.68, -0.69, -3.1], [1.13, -2.05, -1.14], [0.25, -1.08, 1.0], [-0.95, 2.23, 0.66], [-1.74, -0.72, 0.14], [-3.22, 1.98, 0.64]]}

Bonds of each atom but hydrogen, with their lengths:
C1: C2 1.33, H13 1.08, H14 1.07
C2: C1 1.33, C3 1.51, H15 1.08
C3: C2 1.51, O4 1.41, C9 1.51, H16 1.10
O4: C3 1.41, C5 1.34
C5: O4 1.34, C6 1.34, H17 1.09
C6: C5 1.34, C7 1.47, H18 1.07
C7: C6 1.47, O8 1.21, H19 1.11
O8: C7 1.21
C9: C3 1.51, F10 1.33, F11 1.34, F12 1.34
F10: C9 1.33
F11: C9 1.34
F12: C9 1.34

Double bonds: C1=C2, C5=C6, C7=O8

SMILES: C=C[C@H](O/C=C/C=O)C(F)(F)F


{"atoms": ["C", "C", "C", "C", "C", "C", "C", "N", "N", "O", "H", "H", "H", "H", "H", "H", "H", "H", "H", "H", "H", "H"],
 "positions": [[-1.31, -1.72, -0.77], [-0.85, -0.75, 0.32], [-0.85, -1.42, 1.68], [0.48, -0.16, -0.06], [0.55, 0.84, -1.18], [0.78, 2.26, -0.64], [-0.32, 2.69, 0.23], [-1.2, 2.99, 0.91], [1.51, -0.55, 0.59], [2.69, 0.06, 0.11], [-1.31, -1.27, -1.76], [-2.32, -2.07, -0.56], [-0.64, -2.59, -0.8], [-1.56, 0.09, 0.34], [-0.17, -2.26, 1.7], [-1.86, -1.78, 1.91], [-0.55, -0.72, 2.46], [1.38, 0.6, -1.84], [-0.37, 0.81, -1.75], [1.71, 2.3, -0.08], [0.85, 2.97, -1.47], [3.36, -0.33, 0.67]]}

Bonds of each atom but hydrogen, with their lengths:
C1: C2 1.53, H11 1.09, H12 1.09, H13 1.10
C2: C1 1.53, C3 1.52, C4 1.50, H14 1.10
C3: C2 1.52, H15 1.08, H16 1.10, H17 1.09
C4: C2 1.50, C5 1.50, N9 1.28
C5: C4 1.50, C6 1.54, H18 1.09, H19 1.08
C6: C5 1.54, C7 1.47, H20 1.09, H21 1.09
C7: C6 1.47, N8 1.15
N8: C7 1.15
N9: C4 1.28, O10 1.41
O10: N9 1.41, H22 0.96

Double bond: C4=N9
Triple bond: C7#N8

SMILES: CC(C)/C(CCC#N)=N/O